# Conformers, calculated (isolated molecules, atoms numbered as in the SMILES, hydrogens last, ±0.4 kJ/mol)

## C=C[C@H](Br)C[C@@H](C=C)c1ccncc1

conformer,shape,energy above the lowest (kJ/mol)
1,C1-C2-C3-Br4 -114°; C2-C3-C5-C6 -64°; C3-C5-C6-C7 178°; C5-C6-C7-C8 3°; C5-C6-C9-C10 -63°,0.0
2,C1-C2-C3-Br4 -117°; C2-C3-C5-C6 -177°; C3-C5-C6-C7 60°; C5-C6-C7-C8 -113°; C5-C6-C9-C10 -62°,0.7
3,C1-C2-C3-Br4 119°; C2-C3-C5-C6 -176°; C3-C5-C6-C7 60°; C5-C6-C7-C8 -113°; C5-C6-C9-C10 111°,3.3
4,C1-C2-C3-Br4 111°; C2-C3-C5-C6 -70°; C3-C5-C6-C7 180°; C5-C6-C7-C8 2°; C5-C6-C9-C10 111°,6.2
5,C1-C2-C3-Br4 -119°; C2-C3-C5-C6 68°; C3-C5-C6-C7 174°; C5-C6-C7-C8 -115°; C5-C6-C9-C10 -58°,8.8

## C1COC[C@]23OCCC[C@H]2CC[C@@H]3C1

conformer,shape,energy above the lowest (kJ/mol)
1,C4 on C5 axial; C13 on C5 equatorial; C11 on C10 axial,0.0
2,differs in other angles,0.4
3,differs in other angles,4.1
4,differs in other angles,7.8

## C1COC[C@]23OCCC[C@@H]2CC[C@H]3C1

conformer,shape,energy above the lowest (kJ/mol)
1,C4 on C5 axial; C13 on C5 equatorial; C11 on C10 equatorial,0.0
2,C4 on C5 axial; C13 on C5 equatorial; C11 on C10 equatorial,5.2
3,differs in other angles,6.8
4,differs in other angles,17.5

## C1COC[C@]23OCCC[C@@H]2CC[C@@H]3C1

conformer,shape,energy above the lowest (kJ/mol)
1,C4 on C5 axial; C13 on C5 equatorial; C11 on C10 equatorial,0.0
2,C4 on C5 axial; C13 on C5 equatorial; C11 on C10 equatorial,5.2
3,C4 on C5 axial; C13 on C5 equatorial; C11 on C10 equatorial,9.7
4,differs in other angles,22.6
5,differs in other angles,26.4

## C=C/C=C/C=N/c1ccc(OC)cc1

conformer,shape,energy above the lowest (kJ/mol)
1,C1-C2-C3-C4 180°; C3-C4-C5-N6 180°; C5-N6-C7-C8 -37°; C9-C10-O11-C12 -180°,0.0
2,C1-C2-C3-C4 -180°; C3-C4-C5-N6 4°; C5-N6-C7-C8 -146°; C9-C10-O11-C12 -1°,10.3
3,C1-C2-C3-C4 -27°; C3-C4-C5-N6 -180°; C5-N6-C7-C8 -36°; C9-C10-O11-C12 -180°,12.7
4,C1-C2-C3-C4 -180°; C3-C4-C5-N6 -180°; C5-N6-C7-C8 -92°; C9-C10-O11-C12 -78°,19.2
5,C1-C2-C3-C4 -31°; C3-C4-C5-N6 -7°; C5-N6-C7-C8 -37°; C9-C10-O11-C12 -178°,23.7